**Vibrations (computed, gas phase, harmonic)**

Clc1ccc([C@H]2O[C@H]2c2cccs2)cc1, C12H9ClOS:

Frequencies (harmonic, cm-1): 11, 25, 52, 97, 129, 179, 200, 296, 296, 342, 378, 413, 438, 496, 510, 543, 574, 608, 640, 676, 709, 726, 754, 768, 816, 840, 851, 866, 882, 892, 918, 924, 966, 988, 1035, 1047, 1074, 1098, 1117, 1120, 1131, 1159, 1192, 1220, 1258, 1278, 1312, 1327, 1386, 1398, 1427, 1452, 1493, 1534, 1586, 1621, 1651, 3118, 3131, 3180, 3199, 3214, 3216, 3222, 3238, 3258
Zero-point energy: 4.804 eV
Entropy at 298.15 K (vibrations below 60 cm^-1 counted as 60): 474.1 J/(mol K)
Rotational constants (GHz): 0.822, 0.286, 0.250

C1CSCC[C@H]2CCCSCC[C@H]2C1, C12H22S2:

Frequencies (harmonic, cm-1): 77, 91, 101, 123, 155, 213, 231, 238, 248, 271, 290, 313, 332, 344, 388, 398, 461, 469, 474, 540, 622, 644, 659, 686, 710, 740, 762, 788, 845, 861, 881, 888, 908, 924, 940, 979, 992, 1013, 1023, 1048, 1075, 1088, 1094, 1109, 1118, 1146, 1166, 1171, 1184, 1207, 1215, 1233, 1244, 1266, 1284, 1296, 1298, 1306, 1321, 1328, 1340, 1350, 1354, 1369, 1380, 1384, 1392, 1396, 1412, 1425, 1462, 1465, 1474, 1481, 1484, 1486, 1489, 1496, 1510, 1517, 2992, 3007, 3017, 3021, 3022, 3040, 3042, 3047, 3052, 3055, 3058, 3061, 3070, 3071, 3072, 3073, 3094, 3096, 3099, 3102, 3104, 3114
Zero-point energy: 8.852 eV
Entropy at 298.15 K (vibrations below 60 cm^-1 counted as 60): 483.8 J/(mol K)
Rotational constants (GHz): 1.088, 0.319, 0.267

C1CSCC[C@H]2CCCSCC[C@@H]2C1, C12H22S2:

Frequencies (harmonic, cm-1): 65, 78, 114, 147, 163, 181, 202, 232, 238, 262, 275, 283, 316, 348, 379, 413, 424, 436, 498, 506, 614, 636, 645, 689, 700, 760, 791, 805, 844, 858, 866, 883, 896, 940, 954, 966, 997, 1016, 1050, 1052, 1064, 1080, 1094, 1112, 1125, 1136, 1152, 1182, 1188, 1199, 1229, 1241, 1256, 1274, 1285, 1292, 1305, 1312, 1325, 1331, 1334, 1343, 1352, 1373, 1379, 1392, 1399, 1402, 1416, 1426, 1459, 1463, 1468, 1479, 1483, 1485, 1488, 1496, 1504, 1514, 2992, 3014, 3016, 3017, 3023, 3034, 3034, 3040, 3044, 3047, 3049, 3054, 3056, 3064, 3068, 3072, 3078, 3090, 3094, 3101, 3102, 3108
Zero-point energy: 8.837 eV
Entropy at 298.15 K (vibrations below 60 cm^-1 counted as 60): 488.9 J/(mol K)
Rotational constants (GHz): 1.071, 0.311, 0.281

O=C(O)C[C@H]1C=CCC1, C7H10O2:

Frequencies (harmonic, cm-1): 41, 75, 105, 157, 290, 332, 384, 503, 526, 608, 649, 658, 734, 786, 833, 882, 894, 929, 951, 962, 1003, 1041, 1092, 1106, 1145, 1161, 1172, 1235, 1244, 1280, 1313, 1325, 1335, 1359, 1396, 1428, 1465, 1490, 1507, 1661, 1815, 3022, 3029, 3038, 3044, 3084, 3089, 3129, 3182, 3208, 3771
Zero-point energy: 4.368 eV
Entropy at 298.15 K (vibrations below 60 cm^-1 counted as 60): 385.3 J/(mol K)
Rotational constants (GHz): 4.223, 0.894, 0.804

CP(C)(=O)CCl, C3H8ClOP:

Frequencies (harmonic, cm-1): 86, 157, 172, 190, 234, 243, 319, 333, 345, 652, 734, 737, 756, 809, 863, 909, 920, 959, 1136, 1216, 1266, 1327, 1338, 1446, 1457, 1458, 1468, 1476, 3048, 3050, 3088, 3142, 3143, 3148, 3151, 3156
Zero-point energy: 2.971 eV
Entropy at 298.15 K (vibrations below 60 cm^-1 counted as 60): 372.6 J/(mol K)
Rotational constants (GHz): 3.635, 1.459, 1.455

C/N=C(\Br)COC(F)(F)F, C4H5BrF3NO:

Frequencies (harmonic, cm-1): 40, 48, 63, 73, 176, 198, 224, 245, 283, 441, 449, 469, 491, 602, 621, 672, 720, 863, 940, 1022, 1096, 1132, 1140, 1162, 1196, 1245, 1320, 1336, 1416, 1443, 1490, 1497, 1501, 1806, 3040, 3080, 3127, 3135, 3138
Zero-point energy: 2.662 eV
Entropy at 298.15 K (vibrations below 60 cm^-1 counted as 60): 442.5 J/(mol K)
Rotational constants (GHz): 1.846, 0.443, 0.388